## Bonds broken and formed, computed (gas phase, 298.15 K, bond dissociation enthalpies in kcal/mol, ±0.5 kcal/mol)

C#Cc1ccc(C(F)(F)F)s1 + C -> CF + C#Cc1ccc(C(F)F)s1
Broken: F-C in C#Cc1ccc(C(F)(F)F)s1 115.2, C-H in C 104.7
Formed: F-C in CF 110.3, C-H in C#Cc1ccc(C(F)F)s1 90.9
ΔH = 219.9 - 201.2 = 18.7 kcal/mol

C=COC(C=C)C=O + OO -> O + C=COC(C=O)C=CO
Broken: H-C in C=COC(C=C)C=O 112.1, O-O in OO 50.1
Formed: H-O in O 118.6, C-O in C=COC(C=O)C=CO 113.0
ΔH = 162.2 - 231.6 = -69.4 kcal/mol